Calculated positions (Å) and forces (meV/Å, ±9), one bond to hydrogen stretched or pressed. Atoms in the order of the SMILES, hydrogens last

molecule                    bond    relaxed length (Å)  length (Å)  force on H, away from its neighbour (meV/Å)  energy above the relaxed shape (meV)
OCC/C=C/[C@@H]1C[C@@H]1CCl  C6–H18  1.083               0.952       6620                                         379
C=C(CCO)CO/C=C\C(N)=O       C6–H21  1.087               1.413       -4550                                        1006
N#CC[SiH2]OCN               C6–H13  1.087               1.411       -4482                                        993
O=N[C@@H](CCCl)C(F)F        C5–H14  1.087               1.413       -4491                                        995

# OCC/C=C/[C@@H]1C[C@@H]1CCl

atom x y z Fx Fy Fz
O1 -1.334 3.317 -0.283 13 -6 -21
C2 -1.879 2.631 0.828 -7 -10 30
C3 -0.920 1.580 1.377 -11 15 -15
C4 -0.658 0.513 0.360 20 19 19
C5 0.496 0.373 -0.296 -27 -27 64
C6 0.791 -0.655 -1.322 -2332 -2336 5494
C7 -0.014 -1.916 -1.446 -29 -35 55
C8 1.398 -1.982 -0.927 -12 -51 50
C9 1.602 -2.304 0.515 -2 -26 -8
Cl10 3.127 -1.582 1.127 10 3 -1
H11 -0.985 2.654 -0.885 -10 9 8
H12 -2.833 2.160 0.563 15 4 -2
H13 -2.079 3.389 1.583 -2 -3 -4
H14 0.015 2.066 1.658 -7 -1 0
H15 -1.359 1.145 2.278 -2 -2 2
H16 -1.488 -0.146 0.120 -8 -9 3
H17 1.315 1.046 -0.058 -12 4 4
H18 1.138 -0.306 -2.137 2414 2406 -5675
H19 -0.806 -2.078 -0.728 16 -7 -14
H20 -0.212 -2.302 -2.434 2 13 2
H21 2.153 -2.378 -1.592 -20 26 6
H22 0.804 -1.898 1.129 -9 4 2
H23 1.683 -3.374 0.683 1 9 0

# C=C(CCO)CO/C=C\C(N)=O

atom x y z Fx Fy Fz
C1 2.662 1.257 0.109 -18 8 -64
C2 1.909 0.174 -0.103 -56 -369 -125
C3 1.855 -0.956 0.890 31 21 11
C4 0.471 -1.326 1.410 3 -8 20
O5 -0.197 -2.159 0.478 -9 -16 20
C6 1.128 0.072 -1.383 302 -3305 -1468
O7 -0.291 0.190 -1.184 232 -336 -139
C8 -0.720 1.367 -0.689 69 123 15
C9 -1.947 1.541 -0.181 -16 -18 -3
C10 -3.002 0.522 -0.006 -14 -23 0
N11 -2.756 -0.744 -0.503 18 14 -9
O12 -4.030 0.778 0.591 -1 14 7
H13 2.718 2.055 -0.619 18 7 -13
H14 3.252 1.366 1.010 -27 0 -4
H15 2.274 -1.859 0.438 -4 21 -18
H16 2.492 -0.693 1.737 -19 5 1
H17 0.588 -1.868 2.352 0 12 -11
H18 -0.112 -0.425 1.617 -6 -4 1
H19 -1.080 -1.803 0.340 -9 2 -3
H20 1.449 0.846 -2.083 3 -228 -132
H21 1.286 -1.199 -1.979 -489 4098 1915
H22 -0.011 2.186 -0.727 -9 -1 4
H23 -2.215 2.525 0.170 10 -7 -3
H24 -3.582 -1.317 -0.553 -3 -4 -1
H25 -2.102 -0.822 -1.265 -5 -4 2

# N#CC[SiH2]OCN

atom x y z Fx Fy Fz
N1 -0.566 -1.877 1.729 2 -28 -1
C2 -0.604 -0.722 1.795 -4 25 -6
C3 -0.629 0.728 1.758 27 -10 4
Si4 -0.671 1.332 -0.035 -96 32 3
O5 0.597 0.764 -0.871 170 -328 -342
C6 0.619 -0.444 -1.670 2007 1115 -2763
N7 1.276 -1.545 -1.069 124 244 -316
H8 -1.505 1.095 2.293 -6 9 -6
H9 0.260 1.116 2.256 -4 -1 2
H10 -0.602 2.800 0.010 7 -6 -6
H11 -1.941 0.865 -0.626 12 2 4
H12 -0.407 -0.724 -1.903 116 93 -281
H13 1.310 -0.089 -2.848 -2270 -1164 3686
H14 2.235 -1.335 -0.842 10 8 0
H15 0.801 -1.882 -0.243 -96 10 21

# O=N[C@@H](CCCl)C(F)F

atom x y z Fx Fy Fz
O1 2.046 -0.906 1.126 -2 20 2
N2 1.322 0.057 1.133 -9 -16 1
C3 0.615 0.273 -0.163 35 14 16
C4 -0.845 -0.124 0.036 124 -198 -309
C5 -0.994 -1.617 0.250 1103 -1956 -2987
Cl6 -2.717 -2.042 0.407 218 15 -69
C7 0.745 1.747 -0.475 -23 0 22
F8 2.051 2.048 -0.671 13 1 4
F9 0.086 2.029 -1.623 -15 6 -16
H10 1.102 -0.311 -0.945 -27 -12 4
H11 -1.405 0.174 -0.849 -7 19 17
H12 -1.260 0.415 0.890 -13 -59 46
H13 -0.505 -1.953 1.160 103 -191 -235
H14 -0.484 -2.350 -0.845 -1507 2360 3513
H15 0.360 2.390 0.316 10 -3 -10